Bond lengths and angles, calculated (gas phase, atoms numbered as in the SMILES, hydrogens last)

C[Si](C)(C)[C@@H]1CCC[C@@H]2CCN[C@H]21:

bond: length (Å)
C1-Si2: 1.869
Si2-C3: 1.873
Si2-C4: 1.868
Si2-C5: 1.891
C5-C6: 1.541
C6-C7: 1.532
C7-C8: 1.530
C8-C9: 1.516
C9-C10: 1.524
C10-C11: 1.555
C11-N12: 1.482
N12-C13: 1.464
C13-C5: 1.520
C13-C9: 1.526
C1-H14: 1.091
C1-H15: 1.091
C1-H16: 1.091
C3-H17: 1.092
C3-H18: 1.091
C3-H19: 1.091
C4-H20: 1.092
C4-H21: 1.092
C4-H22: 1.089
C5-H23: 1.101
C6-H24: 1.091
C6-H25: 1.096
C7-H26: 1.091
C7-H27: 1.094
C8-H28: 1.092
C8-H29: 1.095
C9-H30: 1.098
C10-H31: 1.092
C10-H32: 1.089
C11-H33: 1.089
C11-H34: 1.088
N12-H35: 1.014
C13-H36: 1.100

angle: value (degrees)
C1-Si2-C3: 109.6
C1-Si2-C4: 110.1
C1-Si2-C5: 109.3
C3-Si2-C4: 108.5
C3-Si2-C5: 108.7
C4-Si2-C5: 110.6
Si2-C5-C6: 112.9
Si2-C5-C13: 113.4
C6-C5-C13: 107.1
C5-C6-C7: 113.2
C6-C7-C8: 112.5
C7-C8-C9: 108.8
C8-C9-C10: 119.4
C8-C9-C13: 110.9

C[Si](C)(C)[C@@H]1CCC[C@H]2CCN[C@H]21:

bond: length (Å)
C1-Si2: 1.875
Si2-C3: 1.867
Si2-C4: 1.871
Si2-C5: 1.893
C5-C6: 1.533
C6-C7: 1.525
C7-C8: 1.525
C8-C9: 1.526
C9-C10: 1.535
C10-C11: 1.549
C11-N12: 1.479
N12-C13: 1.469
C13-C5: 1.533
C13-C9: 1.537
C1-H14: 1.091
C1-H15: 1.092
C1-H16: 1.092
C3-H17: 1.092
C3-H18: 1.092
C3-H19: 1.089
C4-H20: 1.092
C4-H21: 1.090
C4-H22: 1.092
C5-H23: 1.099
C6-H24: 1.097
C6-H25: 1.091
C7-H26: 1.094
C7-H27: 1.092
C8-H28: 1.092
C8-H29: 1.094
C9-H30: 1.095
C10-H31: 1.089
C10-H32: 1.090
C11-H33: 1.090
C11-H34: 1.088
N12-H35: 1.013
C13-H36: 1.093

angle: value (degrees)
C1-Si2-C3: 108.4
C1-Si2-C4: 108.6
C1-Si2-C5: 108.9
C3-Si2-C4: 110.1
C3-Si2-C5: 110.7
C4-Si2-C5: 110.2
Si2-C5-C6: 114.7
Si2-C5-C13: 111.9
C6-C5-C13: 109.7
C5-C6-C7: 110.8
C6-C7-C8: 111.1
C7-C8-C9: 112.8
C8-C9-C10: 116.4
C8-C9-C13: 114.5

CC(C)[C@@]12CCN[C@@H]1CN[C@@H]2F:

bond: length (Å)
C1-C2: 1.527
C2-C3: 1.526
C2-C4: 1.541
C4-C5: 1.541
C5-C6: 1.520
C6-N7: 1.464
N7-C8: 1.460
C8-C9: 1.538
C9-N10: 1.460
N10-C11: 1.411
C11-F12: 1.422
C8-C4: 1.560
C11-C4: 1.538
C1-H13: 1.088
C1-H14: 1.090
C1-H15: 1.091
C2-H16: 1.095
C3-H17: 1.090
C3-H18: 1.090
C3-H19: 1.088
C5-H20: 1.091
C5-H21: 1.086
C6-H22: 1.089
C6-H23: 1.096
N7-H24: 1.012
C8-H25: 1.089
C9-H26: 1.089
C9-H27: 1.096
N10-H28: 1.010
C11-H29: 1.087

angle: value (degrees)
C1-C2-C3: 109.6
C1-C2-C4: 112.0
C3-C2-C4: 114.0
C2-C4-C5: 111.5
C2-C4-C8: 112.8
C2-C4-C11: 111.5
C5-C4-C8: 103.5
C5-C4-C11: 113.5
C8-C4-C11: 103.5
C4-C5-C6: 104.1
C5-C6-N7: 101.2
C6-N7-C8: 106.1
N7-C8-C9: 116.2
N7-C8-C4: 105.1

CC(C)[C@@]12CCN[C@@H]1CN[C@H]2F:

bond: length (Å)
C1-C2: 1.526
C2-C3: 1.526
C2-C4: 1.536
C4-C5: 1.550
C5-C6: 1.526
C6-N7: 1.462
N7-C8: 1.459
C8-C9: 1.544
C9-N10: 1.465
N10-C11: 1.410
C11-F12: 1.420
C8-C4: 1.557
C11-C4: 1.528
C1-H13: 1.089
C1-H14: 1.090
C1-H15: 1.092
C2-H16: 1.092
C3-H17: 1.090
C3-H18: 1.089
C3-H19: 1.090
C5-H20: 1.089
C5-H21: 1.088
C6-H22: 1.095
C6-H23: 1.089
N7-H24: 1.012
C8-H25: 1.090
C9-H26: 1.090
C9-H27: 1.093
N10-H28: 1.009
C11-H29: 1.088

angle: value (degrees)
C1-C2-C3: 110.2
C1-C2-C4: 111.5
C3-C2-C4: 112.8
C2-C4-C5: 113.7
C2-C4-C8: 113.9
C2-C4-C11: 112.7
C5-C4-C8: 103.6
C5-C4-C11: 109.2
C8-C4-C11: 102.9
C4-C5-C6: 105.4
C5-C6-N7: 102.0
C6-N7-C8: 105.8
N7-C8-C9: 115.7
N7-C8-C4: 104.0

CC(C)[C@@]12CCN[C@H]1CN[C@H]2F:

bond: length (Å)
C1-C2: 1.531
C2-C3: 1.529
C2-C4: 1.554
C4-C5: 1.528
C5-C6: 1.569
C6-N7: 1.488
N7-C8: 1.448
C8-C9: 1.513
C9-N10: 1.482
N10-C11: 1.453
C11-F12: 1.388
C8-C4: 1.539
C11-C4: 1.529
C1-H13: 1.086
C1-H14: 1.090
C1-H15: 1.091
C2-H16: 1.092
C3-H17: 1.090
C3-H18: 1.091
C3-H19: 1.091
C5-H20: 1.086
C5-H21: 1.091
C6-H22: 1.089
C6-H23: 1.089
N7-H24: 1.008
C8-H25: 1.099
C9-H26: 1.091
C9-H27: 1.088
N10-H28: 1.007
C11-H29: 1.093

angle: value (degrees)
C1-C2-C3: 107.8
C1-C2-C4: 111.0
C3-C2-C4: 117.2
C2-C4-C5: 114.3
C2-C4-C8: 116.8
C2-C4-C11: 108.0
C5-C4-C8: 98.1
C5-C4-C11: 122.4
C8-C4-C11: 95.8
C4-C5-C6: 103.7
C5-C6-N7: 108.5
C6-N7-C8: 101.8
N7-C8-C9: 128.6
N7-C8-C4: 108.3

CC/C=C/C=N/OC(C)=O:

bond: length (Å)
C1-C2: 1.519
C2-C3: 1.495
C3=C4: 1.340
C4-C5: 1.447
C5=N6: 1.280
N6-O7: 1.411
O7-C8: 1.372
C8-C9: 1.498
C8=O10: 1.197
C1-H11: 1.088
C1-H12: 1.089
C1-H13: 1.089
C2-H14: 1.093
C2-H15: 1.093
C3-H16: 1.086
C4-H17: 1.081
C5-H18: 1.087
C9-H19: 1.084
C9-H20: 1.087
C9-H21: 1.087

angle: value (degrees)
C1-C2-C3: 115.1
C2-C3-C4: 125.8
C3-C4-C5: 121.4
C4-C5-N6: 119.4
C5-N6-O7: 108.8
N6-O7-C8: 113.9
O7-C8-C9: 117.8
O7-C8-O10: 116.8
C9-C8-O10: 125.3